Distorted molecules: calculated positions (Å), relaxed positions (Å), forces (eV/Å, ±0.009) and work on the way back, half of force times distance (eV); atoms in the order of the SMILES, hydrogens last

## Cc1ccc(C/C=C\Br)cc1

Positions:
C1 2.304 1.871 -2.162
C2 1.544 0.986 -1.203
C3 0.403 1.546 -0.502
C4 -0.309 0.831 0.368
C5 -0.065 -0.528 0.460
C6 -0.846 -1.267 1.493
C7 -2.247 -1.534 1.077
C8 -3.359 -0.941 1.650
Br9 -3.306 0.109 3.277
C10 1.046 -1.132 -0.160
C11 1.866 -0.280 -1.033
H12 3.022 2.459 -1.585
H13 2.911 1.216 -2.874
H14 1.750 2.539 -2.728
H15 0.215 2.578 -0.714
H16 -1.129 1.293 0.876
H17 -0.401 -2.382 1.666
H18 -0.737 -0.938 2.560
H19 -2.337 -2.037 0.122
H20 -4.376 -1.009 1.260
H21 1.314 -2.195 0.012
H22 2.656 -0.828 -1.584

Relaxed positions:
C1 2.327 1.836 -2.197
C2 1.512 0.998 -1.254
C3 0.448 1.555 -0.541
C4 -0.294 0.795 0.351
C5 0.009 -0.552 0.562
C6 -0.812 -1.371 1.530
C7 -2.230 -1.500 1.068
C8 -3.312 -0.979 1.638
Br9 -3.280 0.052 3.220
C10 1.064 -1.112 -0.149
C11 1.805 -0.346 -1.047
H12 3.055 2.437 -1.652
H13 2.872 1.212 -2.903
H14 1.694 2.519 -2.762
H15 0.197 2.598 -0.690
H16 -1.119 1.244 0.890
H17 -0.373 -2.366 1.619
H18 -0.791 -0.913 2.519
H19 -2.397 -2.052 0.149
H20 -4.307 -1.093 1.241
H21 1.312 -2.156 -0.004
H22 2.620 -0.804 -1.592

Forces:
C1 2.422 -2.199 0.530
C2 -1.772 3.450 -0.628
C3 2.694 0.634 -1.863
C4 -0.887 -0.234 -0.301
C5 1.632 -1.733 1.313
C6 0.893 -4.135 1.887
C7 -1.973 2.316 1.137
C8 1.383 -0.895 -0.692
Br9 0.083 -0.504 -0.808
C10 0.120 1.573 -0.630
C11 -0.286 -5.151 1.233
H12 0.072 0.030 -0.124
H13 -0.775 0.931 0.899
H14 -1.418 1.091 -0.961
H15 -0.257 0.476 0.147
H16 -0.386 -0.026 0.390
H17 -0.563 2.256 -0.804
H18 -0.360 0.568 -1.166
H19 -0.396 -0.113 0.089
H20 0.459 -0.116 0.183
H21 -0.366 0.939 -0.177
H22 -0.320 0.843 0.345

Work:
C1 0.057
C2 0.065
C3 0.100
C4 0.000
C5 0.148
C6 0.265
C7 0.017
C8 0.054
Br9 0.038
C10 0.013
C11 0.170
H12 0.005
H13 0.000
H14 0.045
H15 0.009
H16 0.001
H17 0.029
H18 0.041
H19 0.014
H20 0.019
H21 0.020
H22 0.014

Sum of the work: 1.126 eV. Energy above the relaxed shape: 1.149 eV

## CC(=O)C/C=C/C=C/C=C/C(N)=O

Positions:
C1 -3.842 -3.072 -2.907
C2 -3.031 -1.901 -2.951
O3 -3.391 -0.734 -2.930
C4 -1.601 -1.772 -2.397
C5 -0.943 -0.662 -1.806
C6 -0.202 -0.798 -0.658
C7 0.208 0.342 -0.180
C8 0.998 0.704 1.031
C9 1.746 1.809 1.482
C10 2.452 1.731 2.731
C11 3.180 3.060 3.011
N12 3.726 3.167 4.179
O13 3.077 4.003 2.404
H14 -4.135 -3.403 -2.044
H15 -4.758 -2.639 -3.389
H16 -3.227 -3.576 -3.672
H17 -0.818 -2.508 -3.039
H18 -1.563 -2.871 -1.490
H19 -1.178 0.104 -2.417
H20 -0.312 -1.579 -0.080
H21 0.575 1.396 -0.850
H22 1.031 -0.152 1.729
H23 1.560 2.725 0.770
H24 2.320 0.944 3.473
H25 3.526 2.336 4.845
H26 3.969 3.908 4.666

Relaxed positions:
C1 -3.834 -2.957 -2.996
C2 -2.972 -1.743 -2.763
O3 -3.381 -0.619 -2.943
C4 -1.549 -2.019 -2.303
C5 -0.843 -0.806 -1.801
C6 -0.220 -0.743 -0.617
C7 0.458 0.441 -0.137
C8 1.082 0.516 1.055
C9 1.754 1.708 1.513
C10 2.379 1.815 2.696
C11 3.045 3.083 3.080
N12 3.619 3.070 4.316
O13 3.101 4.057 2.352
H14 -4.068 -3.417 -2.035
H15 -4.755 -2.668 -3.491
H16 -3.302 -3.700 -3.589
H17 -1.031 -2.435 -3.175
H18 -1.559 -2.812 -1.554
H19 -0.864 0.068 -2.441
H20 -0.214 -1.612 0.034
H21 0.455 1.311 -0.786
H22 1.088 -0.350 1.709
H23 1.759 2.577 0.864
H24 2.406 0.979 3.386
H25 3.445 2.325 4.962
H26 4.000 3.931 4.661

Forces:
C1 -0.017 2.447 -7.695
C2 3.689 5.505 4.759
O3 -2.671 0.522 -1.767
C4 1.937 -11.053 0.065
C5 0.043 -2.979 1.211
C6 -3.110 1.465 -5.197
C7 8.075 11.267 3.830
C8 -2.474 -4.497 -1.020
C9 -0.530 0.677 0.340
C10 -0.807 2.349 -3.434
C11 -1.896 -6.241 3.346
N12 0.182 -8.628 4.465
O13 -0.900 7.499 -7.165
H14 -0.587 -2.444 4.854
H15 0.417 -0.987 0.023
H16 -1.037 -1.762 0.637
H17 -1.612 2.097 0.885
H18 -0.318 2.913 -1.932
H19 0.275 3.690 -1.012
H20 -0.201 -4.266 2.580
H21 -2.118 -3.208 0.816
H22 0.048 0.260 -0.052
H23 1.374 -1.300 1.906
H24 0.207 0.028 -0.551
H25 0.815 1.969 -1.599
H26 1.215 4.679 1.709

Work:
C1 0.483
C2 0.991
O3 0.028
C4 1.418
C5 0.220
C6 -0.038
C7 1.649
C8 0.307
C9 -0.031
C10 0.188
C11 0.172
N12 0.715
O13 0.378
H14 0.019
H15 0.014
H16 0.175
H17 0.188
H18 0.147
H19 -0.011
H20 0.208
H21 0.290
H22 -0.024
H23 0.322
H24 0.033
H25 -0.137
H26 0.068

Sum of the work: 7.771 eV. Energy above the relaxed shape: 8.217 eV

## c1cc(C2CCC2)ncn1

Positions:
C1 -2.901 -0.538 -1.076
C2 -2.046 0.263 -0.333
C3 -0.710 -0.120 -0.256
C4 0.303 0.660 0.512
C5 1.610 0.963 -0.165
C6 2.372 0.783 1.108
C7 1.180 -0.094 1.543
N8 -0.281 -1.225 -0.881
C9 -1.188 -1.917 -1.566
N10 -2.485 -1.639 -1.704
H11 -3.951 -0.294 -1.173
H12 -2.404 1.150 0.167
H13 -0.166 1.532 0.971
H14 1.856 0.320 -0.965
H15 1.666 2.061 -0.636
H16 3.350 0.313 1.039
H17 2.448 1.680 1.719
H18 0.865 -0.065 2.584
H19 1.312 -1.125 1.222
H20 -0.833 -2.807 -2.068

Relaxed positions:
C1 -2.901 -0.538 -1.076
C2 -2.046 0.263 -0.333
C3 -0.710 -0.120 -0.256
C4 0.303 0.660 0.512
C5 1.615 1.063 -0.208
C6 2.372 0.783 1.108
C7 1.180 -0.094 1.543
N8 -0.281 -1.225 -0.881
C9 -1.188 -1.917 -1.566
N10 -2.485 -1.639 -1.704
H11 -3.951 -0.294 -1.173
H12 -2.404 1.150 0.167
H13 -0.166 1.532 0.971
H14 1.856 0.320 -0.965
H15 1.666 2.061 -0.636
H16 3.350 0.313 1.039
H17 2.448 1.680 1.719
H18 0.865 -0.065 2.584
H19 1.312 -1.125 1.222
H20 -0.833 -2.807 -2.068

Forces:
C1 0.029 0.028 0.026
C2 0.012 -0.045 -0.021
C3 -0.078 -0.032 0.053
C4 -0.574 -0.790 0.348
C5 0.209 5.084 -2.079
C6 0.411 -0.762 0.733
C7 -0.166 -0.287 0.809
N8 -0.012 0.006 -0.011
C9 0.004 0.014 0.014
N10 -0.005 -0.011 -0.006
H11 -0.007 0.000 -0.006
H12 -0.004 0.019 0.009
H13 0.140 0.058 -0.105
H14 0.210 -1.080 -0.532
H15 -0.083 -2.161 0.834
H16 0.007 -0.029 0.090
H17 -0.070 0.054 -0.170
H18 -0.014 -0.051 0.035
H19 -0.005 -0.007 -0.014
H20 -0.001 -0.009 -0.007

Work:
C1 0.000
C2 0.000
C3 0.000
C4 0.000
C5 0.299
C6 0.000
C7 0.000
N8 0.000
C9 0.000
N10 0.000
H11 0.000
H12 0.000
H13 0.000
H14 0.000
H15 0.000
H16 0.000
H17 0.000
H18 0.000
H19 0.000
H20 0.000

Sum of the work: 0.299 eV. Energy above the relaxed shape: 0.317 eV

## O=C=C(CC(=O)O)C[C@H]1CO1

Positions:
O1 2.922 2.347 0.404
C2 2.042 1.604 0.227
C3 1.047 0.767 0.041
C4 1.192 -0.353 -0.950
C5 0.199 -0.266 -2.084
O6 -0.544 0.652 -2.313
O7 0.247 -1.376 -2.846
C8 -0.242 0.954 0.809
C9 -0.525 -0.284 1.685
C10 -1.963 -0.717 1.761
O11 -1.062 -1.386 0.872
H12 1.054 -1.325 -0.475
H13 2.188 -0.364 -1.395
H14 -0.407 -1.254 -3.545
H15 -0.163 1.818 1.470
H16 -1.051 1.145 0.103
H17 0.126 -0.533 2.399
H18 -2.255 -1.292 2.628
H19 -2.749 -0.157 1.269

Relaxed positions:
O1 2.922 2.347 0.404
C2 2.042 1.604 0.227
C3 1.047 0.767 0.041
C4 1.192 -0.353 -0.950
C5 0.199 -0.266 -2.084
O6 -0.544 0.652 -2.313
O7 0.247 -1.376 -2.846
C8 -0.242 0.954 0.809
C9 -0.582 -0.262 1.623
C10 -1.963 -0.717 1.761
O11 -1.062 -1.386 0.872
H12 1.054 -1.325 -0.475
H13 2.188 -0.364 -1.395
H14 -0.407 -1.254 -3.545
H15 -0.163 1.818 1.470
H16 -1.051 1.145 0.103
H17 0.126 -0.533 2.399
H18 -2.255 -1.292 2.628
H19 -2.749 -0.157 1.269

Forces:
O1 0.016 0.012 0.010
C2 -0.009 -0.006 -0.024
C3 0.012 0.063 -0.058
C4 0.027 -0.003 -0.008
C5 -0.024 0.013 0.021
O6 0.014 -0.019 0.004
O7 0.003 0.006 -0.007
C8 0.448 -0.579 0.867
C9 -4.459 1.468 -4.435
C10 1.254 -0.011 0.145
O11 0.356 0.260 0.746
H12 -0.017 0.004 -0.002
H13 -0.009 0.003 0.006
H14 0.003 -0.001 0.002
H15 0.027 0.065 -0.063
H16 -0.078 -0.245 0.157
H17 2.400 -1.063 2.604
H18 -0.123 -0.129 -0.033
H19 0.155 0.165 0.066

Work:
O1 0.000
C2 0.000
C3 0.000
C4 0.000
C5 0.000
O6 0.000
O7 0.000
C8 0.000
C9 0.281
C10 0.000
O11 0.000
H12 0.000
H13 0.000
H14 0.000
H15 0.000
H16 0.000
H17 0.000
H18 0.000
H19 0.000

Sum of the work: 0.281 eV. Energy above the relaxed shape: 0.267 eV

## COC(CN(C)C)OC

Positions:
C1 2.250 0.310 0.224
O2 1.421 -0.061 -0.861
C3 0.116 0.292 -0.824
C4 -0.918 0.426 0.246
N5 -1.268 -0.930 0.586
C6 -0.167 -1.817 1.310
C7 -2.395 -0.956 1.477
O8 0.164 1.769 -1.279
C9 0.722 1.913 -2.436
H10 2.195 1.475 -0.027
H11 1.954 0.009 1.151
H12 3.220 0.289 -0.029
H13 -0.269 -0.315 -1.717
H14 -1.798 0.974 0.095
H15 -0.323 0.641 1.077
H16 0.687 -1.907 0.486
H17 -0.794 -2.949 1.564
H18 0.062 -1.364 2.198
H19 -2.266 -0.366 2.545
H20 -2.670 -2.139 1.909
H21 -3.137 -0.441 0.927
H22 1.945 1.474 -2.385
H23 0.742 2.926 -2.720
H24 0.245 1.158 -3.353

Relaxed positions:
C1 2.208 0.412 0.173
O2 1.388 -0.229 -0.790
C3 0.098 0.319 -0.929
C4 -0.776 0.274 0.314
N5 -1.240 -1.064 0.641
C6 -0.205 -1.870 1.268
C7 -2.390 -0.984 1.525
O8 0.147 1.665 -1.315
C9 0.791 1.852 -2.563
H10 2.148 1.497 0.085
H11 1.937 0.119 1.189
H12 3.225 0.089 -0.027
H13 -0.358 -0.289 -1.716
H14 -1.647 0.887 0.083
H15 -0.259 0.756 1.159
H16 0.646 -1.973 0.603
H17 -0.606 -2.860 1.480
H18 0.136 -1.429 2.220
H19 -2.148 -0.496 2.482
H20 -2.754 -1.988 1.738
H21 -3.189 -0.422 1.044
H22 1.852 1.608 -2.505
H23 0.668 2.897 -2.827
H24 0.330 1.225 -3.331

Forces:
C1 -2.544 5.979 -3.364
O2 0.435 -3.366 1.704
C3 -1.206 3.158 -5.514
C4 3.254 -3.793 1.473
N5 -0.127 -4.044 1.838
C6 -2.603 -2.429 -5.267
C7 0.134 -1.706 3.541
O8 -2.628 -1.701 3.492
C9 4.219 -3.993 -4.720
H10 -0.180 -1.410 2.193
H11 -0.634 -0.771 2.345
H12 3.417 -1.779 -0.791
H13 -0.038 0.966 1.191
H14 -0.558 1.116 -0.739
H15 0.432 2.284 1.902
H16 -1.604 -0.220 2.348
H17 2.280 3.467 -0.982
H18 1.075 1.047 2.363
H19 0.058 -1.028 -2.259
H20 0.494 3.471 -1.817
H21 -1.618 0.037 -0.024
H22 -3.016 1.449 -0.535
H23 -0.035 1.136 -0.592
H24 0.995 2.133 2.213

Work:
C1 0.444
O2 0.336
C3 0.343
C4 0.569
N5 0.320
C6 0.224
C7 0.109
O8 0.048
C9 0.567
H10 0.112
H11 0.008
H12 0.186
H13 0.015
H14 -0.086
H15 0.223
H16 0.178
H17 0.410
H18 0.032
H19 0.141
H20 0.397
H21 0.041
H22 0.269
H23 0.016
H24 0.138

Sum of the work: 5.040 eV. Energy above the relaxed shape: 5.523 eV